Tautomers, computed (isolated molecules, 298.15 K, ±0.5 kcal/mol):

| tautomer A | tautomer B | ΔH (A to B) (kcal/mol) | ΔG (A to B) (kcal/mol) |
| --- | --- | --- | --- |
| CC(=O)NCCCN(C)C | C=C(O)NCCCN(C)C | 22.7 | 24.6 |
| CC(=O)NCCCN(C)C | CC(O)=NCCCN(C)C | 11.8 | 13.4 |
| OCc1cc(Cl)n[nH]1 | OCc1cc(Cl)[nH]n1 | 1.0 | 0.9 |
| CC(C)CNC(=O)NCCO | CC(C)CNC(O)=NCCO | 14.1 | 14.6 |
| CC(C)CNC(=O)NCCO | CC(C)CN=C(O)NCCO | 15.3 | 16.0 |
| CCCNC(=O)c1cccc(C(C)(C)C)c1 | CCCN=C(O)c1cccc(C(C)(C)C)c1 | 13.7 | 13.7 |
| O=C1CC(Cl)CN1Cl | OC1=CC(Cl)CN1Cl | 19.8 | 19.6 |
| Cc1cccc(C(=O)OC[N+](=O)[O-])c1 | Cc1cccc(C(=O)OC=[N+]([O-])O)c1 | 15.8 | 15.0 |